## Heats of reaction, calculated (isolated molecules, 298.15 K, machine-learned potential, ±0.7 kcal/mol)

reaction: heat of reaction (kcal/mol); ΔG (kcal/mol)
NCC(=O)CF + O (water) -> NCC(O)(O)CF: -10.2; 2.6
NCC(=O)Cc1ccc(Cl)cc1 + NO (hydroxylamine) -> NCC(Cc1ccc(Cl)cc1)=NO + O (water): -10.7; -8.5
NCC(=O)Oc1ccccc1 + ClCl (chlorine) -> NCC(=O)Oc1cccc(Cl)c1 + Cl (hydrogen chloride): -28.8; -28.2